## Reaction enthalpies from bond strengths (calculated, gas phase, 298.15 K, bond dissociation enthalpies in kJ/mol, machine-learned potential, ±2 kJ/mol)

CC(C)CC(=O)OCCN + hydrogen chloride (Cl) -> chloromethane (CCl) + CCCC(=O)OCCN: ΔH 38 kJ/mol
  broken: C-C in CC(C)CC(=O)OCCN 373, Cl-H in hydrogen chloride (Cl) 431
  formed: C-Cl in chloromethane (CCl) 350, C-H in CCCC(=O)OCCN 416